Computed electron affinities of radicals (isolated molecules, 298.15 K, machine-learned potential, ±0.5 kcal/mol):

{"radical": "CC[CH]C(=O)N(C)CO", "anion": "CC[CH-]C(=O)N(C)CO", "electron_affinity_kcal_per_mol": 41.7}
{"radical": "CCCC(=O)N(C)C[O]", "anion": "CCCC(=O)N(C)C[O-]", "electron_affinity_kcal_per_mol": 60.5}
{"radical": "CC[CH]C(=O)N(C)COc1ccccc1", "anion": "CC[CH-]C(=O)N(C)COc1ccccc1", "electron_affinity_kcal_per_mol": 43.9}
{"radical": "CC[CH]C(=O)N(C)CS", "anion": "CC[CH-]C(=O)N(C)CS", "electron_affinity_kcal_per_mol": 41.4}
{"radical": "CCCC(=O)N(C)C[S]", "anion": "CCCC(=O)N(C)C[S-]", "electron_affinity_kcal_per_mol": 59.8}
{"radical": "CC[CH]C(=O)N(C)CS(C)(=O)=O", "anion": "CC[CH-]C(=O)N(C)CS(C)(=O)=O", "electron_affinity_kcal_per_mol": 49.7}
{"radical": "CCCC(=O)N(C)[CH]S(C)(=O)=O", "anion": "CCCC(=O)N(C)[CH-]S(C)(=O)=O", "electron_affinity_kcal_per_mol": 54.0}
{"radical": "[CH2]S(=O)(=O)CN(C)C(=O)CCC", "anion": "[CH2-]S(=O)(=O)CN(C)C(=O)CCC", "electron_affinity_kcal_per_mol": 59.1}
{"radical": "CC[CH]C(=O)N(C)Cc1ccccc1", "anion": "CC[CH-]C(=O)N(C)Cc1ccccc1", "electron_affinity_kcal_per_mol": 38.2}
{"radical": "CCCN(C)C(=O)[CH]Br", "anion": "CCCN(C)C(=O)[CH-]Br", "electron_affinity_kcal_per_mol": 43.3}
{"radical": "C[CH]C(=O)N(C)CCC", "anion": "C[CH-]C(=O)N(C)CCC", "electron_affinity_kcal_per_mol": 31.6}
{"radical": "CCCN(C)C(=O)[CH]C#N", "anion": "CCCN(C)C(=O)[CH-]C#N", "electron_affinity_kcal_per_mol": 59.1}
{"radical": "CCCN(C)C(=O)[CH]C(=O)O", "anion": "CCCN(C)C(=O)[CH-]C(=O)O", "electron_affinity_kcal_per_mol": 66.1}
{"radical": "CCCN(C)C(=O)CC([O])=O", "anion": "CCCN(C)C(=O)CC(=O)[O-]", "electron_affinity_kcal_per_mol": 88.5}
{"radical": "CCCN(C)C(=O)[CH]C(=O)OC", "anion": "CCCN(C)C(=O)[CH-]C(=O)OC", "electron_affinity_kcal_per_mol": 56.5}
{"radical": "CCCN(C)C(=O)[CH]C(C)(C)C", "anion": "CCCN(C)C(=O)[CH-]C(C)(C)C", "electron_affinity_kcal_per_mol": 37.4}
{"radical": "CCCN(C)C(=O)[CH]C(C)=O", "anion": "CCCN(C)C(=O)[CH-]C(C)=O", "electron_affinity_kcal_per_mol": 58.8}
{"radical": "[CH2]C(=O)CC(=O)N(C)CCC", "anion": "[CH2-]C(=O)CC(=O)N(C)CCC", "electron_affinity_kcal_per_mol": 50.4}